A distorted molecule, calculated positions (Å) and forces (eV/Å, ±0.009). Atoms in the order of the SMILES, hydrogens last

## C#C/C=C(\C)CC#N

Energy above the relaxed shape: 9.495 eV

15
positions, forces
C -1.093 2.023 -2.133 -17.318 24.175 -41.270
C -0.722 1.593 -1.343 16.169 -22.864 41.968
C -0.541 0.850 0.029 -5.947 14.147 -1.162
C 0.019 -0.191 -0.007 5.398 -7.476 9.088
C 0.406 -0.862 -1.046 7.212 -7.834 -7.588
C 0.575 -0.943 1.386 -12.288 3.191 -1.568
C 0.120 -0.360 2.635 -2.687 6.036 4.078
N -0.326 0.462 3.449 2.473 -4.880 -4.204
H -1.314 2.758 -3.006 0.202 -2.302 2.080
H -0.823 1.457 0.958 0.480 -1.069 -1.491
H 1.706 -1.110 -1.073 -3.112 1.048 0.492
H 0.355 -0.393 -2.024 -0.775 -0.300 0.013
H 0.198 -2.010 -1.033 -0.449 2.017 -0.337
H -0.011 -1.814 1.314 -0.285 -1.694 -0.074
H 1.449 -1.143 1.464 10.927 -2.194 -0.027